## Computed acidities (gas phase, 298.15 K, ±2 kJ/mol)

### C#Cc1cnccc1Br

ion formed: atom; deprotonation enthalpy (kJ/mol)
[C-]#Cc1cnccc1Br: C; 1518

### O=C(Br)C=CCO

O=C(Br)C=CC[O-]: O; 1487

### CCC1CC(OC(C)=O)CCC1=O

CC[C-]1CC(OC(C)=O)CCC1=O: C; 1517
[CH2-]C(=O)OC1CCC(=O)C(CC)C1: C; 1523